Computed acidities (gas phase, 298.15 K, ±0.03 eV)

CC(=O)CNc1cccc(NC(C)=O)c1:

{"ion_formed": "CC(=O)[CH-]Nc1cccc(NC(C)=O)c1", "atom": "C", "deprotonation_enthalpy_ev": 15.267}
{"ion_formed": "CC(=O)C[N-]c1cccc(NC(C)=O)c1", "atom": "N", "deprotonation_enthalpy_ev": 15.382}
{"ion_formed": "[CH2-]C(=O)CNc1cccc(NC(C)=O)c1", "atom": "C", "deprotonation_enthalpy_ev": 15.429}
{"ion_formed": "[CH2-]C(=O)Nc1cccc(NCC(C)=O)c1", "atom": "C", "deprotonation_enthalpy_ev": 15.887}

CC(=O)CNc1cccc(OC(C)=O)c1:

{"ion_formed": "CC(=O)[CH-]Nc1cccc(OC(C)=O)c1", "atom": "C", "deprotonation_enthalpy_ev": 15.307}
{"ion_formed": "CC(=O)C[N-]c1cccc(OC(C)=O)c1", "atom": "N", "deprotonation_enthalpy_ev": 15.366}
{"ion_formed": "[CH2-]C(=O)CNc1cccc(OC(C)=O)c1", "atom": "C", "deprotonation_enthalpy_ev": 15.408}
{"ion_formed": "[CH2-]C(=O)Oc1cccc(NCC(C)=O)c1", "atom": "C", "deprotonation_enthalpy_ev": 15.648}

CC(=O)CNc1cccc(S(C)(=O)=O)c1:

{"ion_formed": "CC(=O)C[N-]c1cccc(S(C)(=O)=O)c1", "atom": "N", "deprotonation_enthalpy_ev": 15.055}
{"ion_formed": "CC(=O)[CH-]Nc1cccc(S(C)(=O)=O)c1", "atom": "C", "deprotonation_enthalpy_ev": 15.064}
{"ion_formed": "[CH2-]C(=O)CNc1cccc(S(C)(=O)=O)c1", "atom": "C", "deprotonation_enthalpy_ev": 15.214}
{"ion_formed": "[CH2-]S(=O)(=O)c1cccc(NCC(C)=O)c1", "atom": "C", "deprotonation_enthalpy_ev": 15.782}

CC(=O)CNc1cccc([N+](=O)[O-])c1:

{"ion_formed": "CC(=O)C[N-]c1cccc([N+](=O)[O-])c1", "atom": "N", "deprotonation_enthalpy_ev": 14.997}
{"ion_formed": "CC(=O)[CH-]Nc1cccc([N+](=O)[O-])c1", "atom": "C", "deprotonation_enthalpy_ev": 15.033}
{"ion_formed": "[CH2-]C(=O)CNc1cccc([N+](=O)[O-])c1", "atom": "C", "deprotonation_enthalpy_ev": 15.186}

CC(=O)CNc1ccccc1:

{"ion_formed": "CC(=O)[CH-]Nc1ccccc1", "atom": "C", "deprotonation_enthalpy_ev": 15.379}
{"ion_formed": "[CH2-]C(=O)CNc1ccccc1", "atom": "C", "deprotonation_enthalpy_ev": 15.460}
{"ion_formed": "CC(=O)C[N-]c1ccccc1", "atom": "N", "deprotonation_enthalpy_ev": 15.494}

CC(=O)NCNc1cccc(-c2ccccc2)c1:

{"ion_formed": "CC(=O)[N-]CNc1cccc(-c2ccccc2)c1", "atom": "N", "deprotonation_enthalpy_ev": 15.095}
{"ion_formed": "CC(=O)NC[N-]c1cccc(-c2ccccc2)c1", "atom": "N", "deprotonation_enthalpy_ev": 15.307}
{"ion_formed": "[CH2-]C(=O)NCNc1cccc(-c2ccccc2)c1", "atom": "C", "deprotonation_enthalpy_ev": 15.900}

CC(=O)NCNc1cccc(C#N)c1:

{"ion_formed": "CC(=O)[N-]CNc1cccc(C#N)c1", "atom": "N", "deprotonation_enthalpy_ev": 14.910}
{"ion_formed": "CC(=O)NC[N-]c1cccc(C#N)c1", "atom": "N", "deprotonation_enthalpy_ev": 15.011}
{"ion_formed": "[CH2-]C(=O)NCNc1cccc(C#N)c1", "atom": "C", "deprotonation_enthalpy_ev": 15.724}

CC(=O)NCNc1cccc(C(=O)O)c1:

{"ion_formed": "CC(=O)NCNc1cccc(C(=O)[O-])c1", "atom": "O", "deprotonation_enthalpy_ev": 14.583}
{"ion_formed": "CC(=O)[N-]CNc1cccc(C(=O)O)c1", "atom": "N", "deprotonation_enthalpy_ev": 15.085}
{"ion_formed": "CC(=O)NC[N-]c1cccc(C(=O)O)c1", "atom": "N", "deprotonation_enthalpy_ev": 15.266}
{"ion_formed": "[CH2-]C(=O)NCNc1cccc(C(=O)O)c1", "atom": "C", "deprotonation_enthalpy_ev": 15.860}